Bonds broken and formed, calculated (isolated molecules, 298.15 K, bond dissociation enthalpies in kJ/mol, ±2 kJ/mol)

CC(=O)CCC1CC1 + Br -> CC(=O)CBr + CC1CC1
Broken: C-C in CC(=O)CCC1CC1 340.8, Br-H in Br 364.7
Formed: C-Br in CC(=O)CBr 261.6, C-H in CC1CC1 412.2
ΔH = 705.5 - 673.8 = 31.7 kJ/mol

CSc1cccc(NCC(N)=O)c1 + Cl -> NC(=O)Cl + CNc1cccc(SC)c1
Broken: C-C in CSc1cccc(NCC(N)=O)c1 337.6, Cl-H in Cl 431.1
Formed: C-Cl in NC(=O)Cl 353.2, C-H in CNc1cccc(SC)c1 378.6
ΔH = 768.7 - 731.8 = 36.9 kJ/mol

CCOC(=O)c1cccc(SC)c1 + Br -> CSc1cccc(C(=O)OCBr)c1 + C
Broken: C-C in CCOC(=O)c1cccc(SC)c1 377.0, Br-H in Br 364.7
Formed: C-Br in CSc1cccc(C(=O)OCBr)c1 281.2, C-H in C 438.0
ΔH = 741.7 - 719.2 = 22.5 kJ/mol

C1CNOC1 + ClCl -> ClC1CCNO1 + Cl
Broken: C-H in C1CNOC1 393.1, Cl-Cl in ClCl 242.0
Formed: C-Cl in ClC1CCNO1 355.8, H-Cl in Cl 431.1
ΔH = 635.1 - 786.9 = -151.8 kJ/mol